Geometry (calculated, isolated molecules, Å, at the energy minimum):

32
C15H16O
C 0.428 2.738 2.480
H 2.845 -0.329 1.048
H -0.346 2.715 3.234
C 1.203 -0.548 -0.290
C -0.113 -2.577 -0.383
C 1.857 1.563 0.920
C -0.895 -2.054 -1.404
C -3.733 -2.048 -0.626
H -3.056 -1.438 -0.022
H -0.317 -3.572 -0.010
C 0.405 -0.019 -1.310
C 0.930 -1.831 0.167
C 0.857 1.554 1.895
H -4.704 -1.565 -0.677
C 2.410 2.783 0.541
H 0.597 0.985 -1.667
H 0.652 4.874 2.548
H 1.533 -2.254 0.960
C 0.989 3.953 2.095
H 0.409 0.613 2.188
H -1.836 -3.010 -3.075
H 2.420 4.911 0.815
C 1.981 3.972 1.124
C -0.625 -0.762 -1.862
H 3.182 2.803 -0.218
C -2.021 -2.847 -2.014
H -3.841 -3.028 -0.150
H -2.089 -3.826 -1.524
O -3.268 -2.182 -1.952
C 2.326 0.270 0.297
H 3.057 0.499 -0.481
H -1.239 -0.342 -2.648

Structure: COCc1ccc(Cc2ccccc2)cc1

27
C7H10N4O4S2
O 1.131 -0.070 1.279
C -1.077 -2.006 -0.353
H -1.158 -3.086 -0.281
O 0.520 1.877 -0.999
C -0.839 2.103 1.196
H -1.850 -1.627 -1.015
H -0.625 -1.794 1.795
N -0.021 3.049 1.603
H 2.641 -0.422 -0.122
H 2.436 1.275 0.361
C 0.117 -0.364 0.389
C -1.030 -1.212 0.970
S -0.664 3.596 2.978
O 1.942 -1.273 -2.435
C 0.776 -1.138 -2.113
N -1.974 2.583 3.003
H -1.929 -0.690 1.284
C 0.328 -1.463 -0.700
N -1.935 1.820 1.958
H 3.128 0.101 1.511
S -0.522 1.188 -0.309
C 2.412 0.246 0.708
O -1.785 0.948 -0.944
N -0.191 -0.748 -2.982
H 0.136 -0.387 -3.862
H 1.093 -2.120 -0.288
H -1.061 -0.383 -2.633

Structure: CO[C@]1(S(=O)(=O)c2nnsn2)CC[C@H]1C(N)=O

28
C11H14N2O
H 0.284 -1.597 1.949
H -0.273 1.517 -0.349
H -3.775 -3.211 -1.160
O 2.151 3.775 -0.219
C 0.753 1.875 -0.431
H -3.701 -3.485 0.476
C -0.356 -1.226 -1.343
C -2.208 -2.311 -0.236
H 2.691 1.388 0.334
H 2.140 -0.461 -1.100
H -2.150 -1.860 -2.335
H 1.053 1.788 -1.477
C 1.706 -0.476 -0.100
C -1.618 -1.803 -1.394
C -0.241 -1.650 1.004
C 0.814 3.328 -0.020
H 2.382 -1.047 0.537
H 0.118 3.909 -0.630
H 0.524 3.433 1.028
C -1.502 -2.226 0.965
C 1.302 1.041 1.817
H 2.236 4.656 0.147
H -1.945 -2.615 1.873
C 0.355 -1.135 -0.148
C 1.680 0.984 0.400
N 0.996 1.090 2.932
N -3.502 -2.837 -0.267
H 0.085 -0.844 -2.255

Structure: N#C[C@H](CCO)Cc1ccc(N)cc1